**Calculated molecules in contact (isolated molecules, best geometry found, against the relaxed molecules far apart, machine-learned potential, ±0.1 kcal/mol)**

pair: energy gained on contact (kcal/mol)
- acetaldehyde, CC=O with tetrahydrofuran, C1CCOC1: 5.5